**Computed conformers (gas phase, atoms numbered as in the SMILES, hydrogens last, machine-learned potential, ±0.4 kJ/mol)**

**CN(C)CC(=O)/C=C/C(C)(C)C**

{"conformer": "1", "shape": "C1-N2-C4-C5 -68°; N2-C4-C5-O6 139°; C4-C5-C7-C8 179°; C7-C8-C9-C10 120°", "relative_energy_kj_per_mol": 0.0}
{"conformer": "2", "shape": "C1-N2-C4-C5 60°; N2-C4-C5-O6 -124°; C4-C5-C7-C8 1°; C7-C8-C9-C10 0°", "relative_energy_kj_per_mol": 1.6}
{"conformer": "3", "shape": "C1-N2-C4-C5 65°; N2-C4-C5-O6 -2°; C4-C5-C7-C8 180°; C7-C8-C9-C10 0°", "relative_energy_kj_per_mol": 5.5}
{"conformer": "4", "shape": "C1-N2-C4-C5 65°; N2-C4-C5-O6 0°; C4-C5-C7-C8 0°; C7-C8-C9-C10 -121°", "relative_energy_kj_per_mol": 6.1}

**CN(C)CC(=O)/C=C\C(C)(C)C**

{"conformer": "1", "shape": "C1-N2-C4-C5 -171°; N2-C4-C5-O6 -140°; C4-C5-C7-C8 -164°; C7-C8-C9-C10 51°", "relative_energy_kj_per_mol": 0.0}
{"conformer": "2", "shape": "C1-N2-C4-C5 171°; N2-C4-C5-O6 137°; C4-C5-C7-C8 157°; C7-C8-C9-C10 76°", "relative_energy_kj_per_mol": 0.3}
{"conformer": "3", "shape": "C1-N2-C4-C5 -170°; N2-C4-C5-O6 -140°; C4-C5-C7-C8 174°; C7-C8-C9-C10 -60°", "relative_energy_kj_per_mol": 0.6}
{"conformer": "4", "shape": "C1-N2-C4-C5 -167°; N2-C4-C5-O6 -2°; C4-C5-C7-C8 -177°; C7-C8-C9-C10 179°", "relative_energy_kj_per_mol": 5.7}

**N#CC/C=C/CCl**

{"conformer": "1", "shape": "C2-C3-C4-C5 0°; C4-C5-C6-Cl7 0°", "relative_energy_kj_per_mol": 0.0}
{"conformer": "2", "shape": "C2-C3-C4-C5 -4°; C4-C5-C6-Cl7 114°", "relative_energy_kj_per_mol": 0.8}
{"conformer": "3", "shape": "C2-C3-C4-C5 121°; C4-C5-C6-Cl7 -118°", "relative_energy_kj_per_mol": 2.9}
{"conformer": "4", "shape": "C2-C3-C4-C5 124°; C4-C5-C6-Cl7 119°", "relative_energy_kj_per_mol": 4.2}